## Reaction enthalpies from bond strengths, calculated (isolated molecules, 298.15 K, bond dissociation enthalpies in kcal/mol, ±0.6 kcal/mol)

CC(=O)OC1C=CC(c2ccncc2)C=C1 + Cl (hydrogen chloride) -> ClC1C=CC(c2ccncc2)C=C1 + CC(=O)O (acetic acid): ΔH -2.2 kcal/mol
  broken: C-O in CC(=O)OC1C=CC(c2ccncc2)C=C1 65.2, Cl-H in Cl (hydrogen chloride) 103.0
  formed: C-Cl in ClC1C=CC(c2ccncc2)C=C1 61.1, O-H in CC(=O)O (acetic acid) 109.3